Calculated positions (Å) and forces (eV/Å, ±0.009), one bond to hydrogen stretched or pressed. Atoms in the order of the SMILES, hydrogens last

molecule              bond     relaxed length (Å)  length (Å)  force on H, away from its neighbour (eV/Å)  energy above the relaxed shape (eV)
CC(=O)N/C=C\N(C)CCCl  C10–H24  1.086               1.411       -4.535                                      1.004

# CC(=O)N/C=C\N(C)CCCl

atom x y z Fx Fy Fz
C1 -0.103 -3.352 -1.285 0.006 -0.013 -0.002
C2 -1.150 -2.421 -0.731 -0.008 0.023 0.006
O3 -2.286 -2.779 -0.488 0.003 -0.004 0.003
N4 -0.728 -1.132 -0.531 0.012 -0.026 -0.010
C5 -1.555 -0.145 -0.020 -0.020 -0.011 0.007
C6 -1.125 1.098 0.211 -0.014 0.002 -0.008
N7 0.219 1.482 -0.074 0.008 -0.099 0.024
C8 0.246 2.714 -0.851 0.006 0.012 -0.017
C9 1.014 1.621 1.140 0.151 0.159 0.255
C10 1.318 0.292 1.791 2.003 0.425 3.225
Cl11 2.419 -0.691 0.775 -0.077 0.103 0.171
H12 -0.128 -4.278 -0.716 0.000 0.017 -0.017
H13 0.898 -2.927 -1.251 -0.005 -0.008 0.003
H14 -0.359 -3.585 -2.317 0.003 0.001 0.012
H15 0.229 -0.875 -0.718 -0.003 0.003 -0.005
H16 -2.565 -0.462 0.186 0.008 -0.002 0.002
H17 -1.806 1.845 0.614 -0.003 0.011 0.006
H18 -0.169 3.566 -0.295 -0.003 0.001 0.000
H19 -0.337 2.579 -1.759 0.010 -0.009 0.016
H20 1.274 2.946 -1.127 0.006 0.005 0.000
H21 0.501 2.250 1.885 0.018 -0.016 -0.012
H22 1.951 2.115 0.879 -0.013 -0.005 0.002
H23 0.418 -0.296 1.939 0.105 -0.020 0.268
H24 1.973 0.478 3.027 -2.194 -0.549 -3.932